## Conformers (calculated, isolated molecules, atoms numbered as in the SMILES, hydrogens last, ±0.004 eV)

### C=C[C@@H](N)NC(=O)c1ccccc1

conformer: shape | relative energy (eV)
1: C1-C2-C3-N4 9°; C2-C3-N4-H18 66°; C2-C3-N5-C6 167°; C3-N5-C6-O7 -4°; N5-C6-C8-C9 20° | 0.000
2: C1-C2-C3-N4 -144°; C2-C3-N4-H18 -176°; C2-C3-N5-C6 169°; C3-N5-C6-O7 -6°; N5-C6-C8-C9 19° | 0.017
3: C1-C2-C3-N4 130°; C2-C3-N4-H18 63°; C2-C3-N5-C6 170°; C3-N5-C6-O7 6°; N5-C6-C8-C9 160° | 0.057
4: C1-C2-C3-N4 129°; C2-C3-N4-H18 62°; C2-C3-N5-C6 172°; C3-N5-C6-O7 1°; N5-C6-C8-C9 20° | 0.068
5: C1-C2-C3-N4 -136°; C2-C3-N4-H18 -180°; C2-C3-N5-C6 100°; C3-N5-C6-O7 5°; N5-C6-C8-C9 155° | 0.085

### C=C[C@@H](NC(=O)c1ccccc1)S(C)(=O)=O

1: C1-C2-C3-N4 10°; C2-C3-N4-C5 -139°; C3-N4-C5-O6 9°; N4-C5-C7-C8 28°; C2-C3-S13-C14 168° | 0.000
2: C1-C2-C3-N4 10°; C2-C3-N4-C5 -140°; C3-N4-C5-O6 4°; N4-C5-C7-C8 161°; C2-C3-S13-C14 169° | 0.002
3: C1-C2-C3-N4 131°; C2-C3-N4-C5 -140°; C3-N4-C5-O6 1°; N4-C5-C7-C8 24°; C2-C3-S13-C14 180° | 0.046
4: C1-C2-C3-N4 145°; C2-C3-N4-C5 60°; C3-N4-C5-O6 -6°; N4-C5-C7-C8 21°; C2-C3-S13-C14 -40° | 0.125
5: C1-C2-C3-N4 125°; C2-C3-N4-C5 -130°; C3-N4-C5-O6 7°; N4-C5-C7-C8 -22°; C2-C3-S13-C14 60° | 0.130

### C=C[C@@H](NC(=O)c1ccccc1)c1ccccc1

1: C1-C2-C3-N4 8°; C2-C3-N4-C5 -147°; C3-N4-C5-O6 8°; N4-C5-C7-C8 157°; C2-C3-C13-C14 -38° | 0.000
2: C1-C2-C3-N4 5°; C2-C3-N4-C5 -121°; C3-N4-C5-O6 5°; N4-C5-C7-C8 161°; C2-C3-C13-C14 151° | 0.010
3: C1-C2-C3-N4 -126°; C2-C3-N4-C5 -148°; C3-N4-C5-O6 2°; N4-C5-C7-C8 -155°; C2-C3-C13-C14 -82° | 0.032
4: C1-C2-C3-N4 114°; C2-C3-N4-C5 -84°; C3-N4-C5-O6 -4°; N4-C5-C7-C8 23°; C2-C3-C13-C14 -27° | 0.075
5: C1-C2-C3-N4 122°; C2-C3-N4-C5 -150°; C3-N4-C5-O6 7°; N4-C5-C7-C8 -25°; C2-C3-C13-C14 -42° | 0.084